Tautomeric equilibria, calculated (gas phase, 298.15 K, from a machine-learned potential, ±0.6 kcal/mol)

tautomer A	tautomer B	ΔH (A to B) (kcal/mol)	ΔG (A to B) (kcal/mol)	B at equilibrium (%)
CC(=O)CC=Cc1cccc(CO)c1	C=C(O)C=CCc1cccc(CO)c1	11.0	10.4	<1
CC(=O)CC=Cc1cccc(CO)c1	C=C(O)CC=Cc1cccc(CO)c1	11.7	10.7	<1
CC(=O)CC=Cc1cccc(CO)c1	CC(=O)C=CCc1cccc(CO)c1	0.9	-0.2	60
CC(=O)CC=Cc1cccc(CO)c1	CC(O)=CC=Cc1cccc(CO)c1	5.4	4.1	<1